Reaction enthalpies from bond strengths, computed (gas phase, 298.15 K, bond dissociation enthalpies in kcal/mol, ±0.5 kcal/mol)

CN(CC#N)C(=O)CF + S (hydrogen sulfide) -> N#CCS + CNC(=O)CF: ΔH -4.9 kcal/mol
  broken: C-N in CN(CC#N)C(=O)CF 79.8, S-H in S (hydrogen sulfide) 90.9
  formed: C-S in N#CCS 64.4, N-H in CNC(=O)CF 111.2